Conformers of CN[C@H](Cn1cc(N)cn1)c1ncnc(Br)c1/C=N/O, computed (gas phase, atoms numbered as in the SMILES, hydrogens last, machine-learned potential, ±0.4 kJ/mol)

conformer	shape	energy above the lowest (kJ/mol)
1	C1-N2-C3-C4 -58°; N2-C3-C4-N5 -65°; C3-C4-N5-C6 -98°; C6-C7-N8-H29 -145°; N2-C3-C11-N12 38°	0.0
2	C1-N2-C3-C4 -59°; N2-C3-C4-N5 -64°; C3-C4-N5-C6 -98°; C6-C7-N8-H29 -32°; N2-C3-C11-N12 38°	0.0
3	C1-N2-C3-C4 -159°; N2-C3-C4-N5 72°; C3-C4-N5-C6 99°; C6-C7-N8-H29 -31°; N2-C3-C11-N12 -141°; hydrogen bond N2-H···N10 2.21 Å	1.4
4	C1-N2-C3-C4 -157°; N2-C3-C4-N5 -56°; C3-C4-N5-C6 -86°; C6-C7-N8-H29 31°; N2-C3-C11-N12 -159°	2.4
5	C1-N2-C3-C4 -79°; N2-C3-C4-N5 61°; C3-C4-N5-C6 -112°; C6-C7-N8-H29 -32°; N2-C3-C11-N12 46°	2.9